A relaxed molecule: computed positions (Å); atoms in the order of the SMILES, hydrogens last

atom	x (Å)	y (Å)	z (Å)
C1	2.630	1.185	0.767
O2	1.446	1.075	-0.030
C3	0.572	0.156	0.400
O4	0.743	-0.520	1.384
C5	-0.668	0.129	-0.462
C6	-1.608	1.249	-0.013
C7	-1.333	-1.230	-0.359
C8	-0.486	-2.346	-0.902
O9	0.585	-2.181	-1.433
H10	3.161	0.237	0.783
H11	2.376	1.469	1.785
H12	3.229	1.953	0.292
H13	-0.352	0.309	-1.489
H14	-2.498	1.267	-0.641
H15	-1.118	2.218	-0.087
H16	-1.921	1.095	1.019
H17	-1.571	-1.467	0.681
H18	-2.281	-1.239	-0.903
H19	-0.908	-3.360	-0.798

Bonds of each atom but hydrogen, with their lengths:
C1: O2 1.431, H10 1.087, H11 1.087, H12 1.084
O2: C1 1.431, C3 1.339
C3: O2 1.339, O4 1.206, C5 1.510
O4: C3 1.206
C5: C3 1.510, C6 1.530, C7 1.516, H13 1.089
C6: C5 1.530, H14 1.089, H15 1.088, H16 1.089
C7: C5 1.516, C8 1.503, H17 1.093, H18 1.093
C8: C7 1.503, O9 1.207, H19 1.103
O9: C8 1.207

Double bonds: C3=O4, C8=O9

C5 [C@H]: H13, C6, C7 anticlockwise seen from C3

SMILES: COC(=O)[C@H](C)CC=O